Relaxed molecules: calculated positions (Å); atoms in the order of the SMILES, hydrogens last

# C#Cc1cc(C(C)(C)C)on1

atom x y z
C1 -3.746 -2.015 2.629
C2 -3.013 -1.519 1.812
C3 -2.108 -0.933 0.883
C4 -0.743 -0.590 1.097
C5 -0.348 -0.074 -0.093
C6 0.942 0.487 -0.606
C7 1.987 0.425 0.502
C8 0.720 1.941 -1.033
C9 1.406 -0.338 -1.809
O10 -1.383 -0.099 -0.957
N11 -2.500 -0.643 -0.339
H12 -4.404 -2.453 3.337
H13 -0.171 -0.717 1.997
H14 2.162 -0.602 0.823
H15 1.679 1.010 1.369
H16 2.930 0.832 0.138
H17 0.391 2.549 -0.191
H18 -0.032 2.006 -1.818
H19 1.653 2.358 -1.413
H20 2.344 0.065 -2.189
H21 0.667 -0.310 -2.609
H22 1.567 -1.379 -1.527

Angles: C1–C2–C3 178°, C2–C3–C4 128°, C2–C3–N11 121°, C4–C3–N11 112°, C3–C4–C5 104°, C4–C5–C6 134°, C4–C5–O10 109°, C6–C5–O10 117°, C5–C6–C7 109°, C5–C6–C8 109°, C5–C6–C9 109°, C7–C6–C8 110°, C7–C6–C9 110°, C8–C6–C9 110°, C5–O10–N11 110°, C3–N11–O10 105°

# C=C[C@H](Br)O/C=C\C

atom x y z
C1 -0.254 2.687 0.407
C2 -0.974 1.930 1.231
C3 -1.020 0.448 1.158
Br4 -0.420 -0.265 2.931
O5 -0.227 -0.029 0.147
C6 -0.397 -1.361 -0.160
C7 0.432 -1.986 -0.988
C8 1.623 -1.366 -1.642
H9 0.354 2.248 -0.369
H10 -0.263 3.763 0.505
H11 -1.578 2.366 2.015
H12 -2.037 0.062 1.097
H13 -1.246 -1.840 0.309
H14 0.206 -3.024 -1.194
H15 1.772 -0.346 -1.297
H16 1.503 -1.347 -2.726
H17 2.524 -1.939 -1.426

Angles: C1–C2–C3 124°, C2–C3–Br4 108°, C2–C3–O5 111°, Br4–C3–O5 111°, C3–O5–C6 115°, O5–C6–C7 121°, C6–C7–C8 125°

C3 [C@H]: H12, Br4, O5 anticlockwise seen from C2
C6=C7 Z: O5 and C8 on the same side

# NC(=O)[C@H]1C=CCC[C@@H]1O

atom x y z
N1 2.172 1.562 -0.766
C2 1.527 1.350 0.403
O3 2.069 1.536 1.484
C4 0.105 0.819 0.336
C5 -0.510 0.810 -1.035
C6 -1.184 -0.231 -1.530
C7 -1.440 -1.490 -0.755
C8 -1.199 -1.282 0.735
C9 0.124 -0.584 0.967
O10 0.360 -0.520 2.354
H11 1.772 1.271 -1.638
H12 3.148 1.798 -0.724
H13 -0.476 1.460 1.006
H14 -0.415 1.711 -1.631
H15 -1.591 -0.163 -2.533
H16 -0.799 -2.290 -1.138
H17 -2.466 -1.818 -0.928
H18 -1.991 -0.665 1.164
H19 -1.193 -2.230 1.270
H20 0.917 -1.166 0.472
H21 1.070 0.123 2.488

Angles: N1–C2–O3 122°, N1–C2–C4 118°, O3–C2–C4 120°, C2–C4–C5 115°, C2–C4–C9 107°, C5–C4–C9 112°, C4–C5–C6 123°, C5–C6–C7 123°, C6–C7–C8 111°, C7–C8–C9 111°, C4–C9–C8 110°, C4–C9–O10 111°, C8–C9–O10 109°

# COC(=N)CC(N)=O

atom x y z
C1 0.605 1.361 -1.883
O2 0.211 0.208 -1.136
C3 0.828 0.055 0.057
N4 1.701 0.887 0.447
C5 0.324 -1.166 0.774
C6 -1.073 -1.016 1.371
N7 -2.017 -0.532 0.529
O8 -1.307 -1.348 2.516
H9 0.020 1.328 -2.796
H10 1.669 1.320 -2.104
H11 0.399 2.267 -1.319
H12 2.052 0.621 1.361
H13 0.986 -1.416 1.596
H14 0.302 -2.000 0.071
H15 -2.938 -0.379 0.894
H16 -1.763 -0.188 -0.379

Angles: C1–O2–C3 115°, O2–C3–N4 121°, O2–C3–C5 111°, N4–C3–C5 128°, C3–C5–C6 114°, C5–C6–N7 115°, C5–C6–O8 121°, N7–C6–O8 123°